Geometry (calculated, isolated molecules, Å, at the energy minimum):

C[Si](C)(C)/C=C/C=C/C=C/C(F)F, C10H16F2Si:

29
C[Si](C)(C)/C=C/C=C/C=C/C(F)F
F 2.152 -1.230 -6.482
H 3.050 0.468 -6.005
C 0.065 -0.197 1.439
H -0.182 0.360 -2.552
H -2.094 -2.114 2.979
F 3.719 -1.075 -4.960
C -0.517 1.439 3.930
H -1.236 1.671 4.717
H 0.386 1.057 4.407
C 1.615 -0.130 -4.494
H -0.784 -1.814 4.120
C -1.664 -1.371 3.650
Si -1.221 0.193 2.728
H 2.706 -0.768 -2.828
H -2.392 -1.164 4.436
C -0.092 0.008 0.116
H 1.023 -0.612 1.753
C 2.664 -0.422 -5.509
C 1.773 -0.349 -3.183
H -0.259 2.370 3.424
C 0.755 -0.058 -2.198
H -3.508 1.113 2.633
H 0.698 0.291 -4.888
H -2.511 1.820 1.365
H 1.856 -0.703 -0.526
H -1.024 0.420 -0.261
C 0.919 -0.284 -0.880
H -3.159 0.188 1.175
C -2.737 0.893 1.893

Rotational constants (GHz): 2.192, 0.149, 0.147

C[Si](C)(C)/C=C/C=C/C=C/C1CCC1, C13H22Si:

36
C[Si](C)(C)/C=C/C=C/C=C/C1CCC1
H -4.693 -3.302 1.592
H -2.277 -5.903 2.033
C 1.723 2.483 -1.192
C -0.871 -1.263 0.675
C -0.546 -0.319 -0.374
H 1.267 5.563 -2.107
H 0.985 0.678 0.663
C -1.109 -3.152 3.385
H -1.230 -2.150 3.800
C -4.020 -3.195 2.444
H -1.116 -0.386 -1.295
H -2.383 -2.245 -0.354
H 4.183 5.756 -2.511
H 1.478 3.305 -3.135
C 0.757 1.557 -1.305
H -4.310 -3.934 3.192
C -2.021 -5.166 1.270
H -2.665 -5.344 0.407
H 4.233 3.353 -1.812
C 3.377 5.094 -2.820
H 3.918 2.997 -3.522
C 3.586 3.573 -2.662
C -1.826 -2.209 0.583
C 0.417 0.617 -0.261
H -1.334 -3.868 4.177
H 2.430 5.097 -0.849
H 3.079 5.346 -3.836
H -4.177 -2.203 2.869
H -0.062 -3.280 3.111
H -0.991 -5.344 0.961
H 0.190 1.494 -2.229
C 2.096 3.454 -2.248
C 2.149 4.964 -1.895
H -0.282 -1.179 1.585
Si -2.239 -3.428 1.924
H 2.285 2.540 -0.263

Rotational constants (GHz): 2.247, 0.125, 0.125

C[Si](C)(C)/C=C/C=C/C=C\C1CCC1, C13H22Si:

36
C[Si](C)(C)/C=C/C=C/C=C\C1CCC1
C -2.611 0.957 0.232
C 1.823 0.971 -1.933
C 4.723 1.875 -2.036
C 3.793 -0.446 -3.770
C 3.989 -0.797 -0.738
H -2.926 1.720 -0.472
H -0.754 1.722 -1.550
Si 3.582 0.397 -2.115
H 4.491 2.590 -2.827
H -0.869 -0.233 0.797
H -5.173 -1.865 4.281
H -4.508 0.943 1.095
C -4.251 -1.678 3.736
H -2.290 -0.903 2.176
C -3.313 -0.529 2.166
H 5.019 -1.144 -0.830
H 5.765 1.573 -2.158
C 0.972 0.536 -0.982
C -3.764 -0.219 3.618
H 3.545 0.228 -4.590
H -5.276 -1.423 1.822
H -3.012 0.141 4.316
C -3.512 0.512 1.127
C -1.240 0.512 0.103
H 3.884 -0.326 0.241
C -4.298 -1.729 2.195
H -3.468 -2.325 4.129
H 3.341 -1.674 -0.762
H 4.631 2.393 -1.081
H 1.309 -0.198 -0.254
H -4.606 0.475 3.610
C -0.400 0.978 -0.843
H -3.993 -2.643 1.691
H 4.824 -0.776 -3.911
H 3.146 -1.321 -3.850
H 1.428 1.706 -2.634

Rotational constants (GHz): 1.482, 0.149, 0.145